Conformers, calculated (gas phase, atoms numbered as in the SMILES, hydrogens last, machine-learned potential, ±0.1 kcal/mol):

C[C@H](C[SiH3])N=O:

{"conformer": "1", "shape": "C1-C2-C3-Si4 67°; C1-C2-N5-O6 -122°", "delta_e_kcal_per_mol": 0.00}
{"conformer": "2", "shape": "C1-C2-C3-Si4 65°; C1-C2-N5-O6 123°", "delta_e_kcal_per_mol": 0.08}
{"conformer": "3", "shape": "C1-C2-C3-Si4 174°; C1-C2-N5-O6 -118°", "delta_e_kcal_per_mol": 0.81}
{"conformer": "4", "shape": "C1-C2-C3-Si4 -75°; C1-C2-N5-O6 -115°", "delta_e_kcal_per_mol": 0.84}
{"conformer": "5", "shape": "C1-C2-C3-Si4 -55°; C1-C2-N5-O6 -1°", "delta_e_kcal_per_mol": 1.37}

C[C@H](N=O)C(C)(C)C:

{"conformer": "1", "shape": "C1-C2-N3-O4 104°; C1-C2-C5-C6 174°", "delta_e_kcal_per_mol": 0.00}
{"conformer": "2", "shape": "C1-C2-N3-O4 -1°; C1-C2-C5-C6 -54°", "delta_e_kcal_per_mol": 0.51}

C[C@H](N=O)C(F)F:

{"conformer": "1", "shape": "C1-C2-N3-O4 8°; C1-C2-C5-F6 54°", "delta_e_kcal_per_mol": 0.00}
{"conformer": "2", "shape": "C1-C2-N3-O4 -127°; C1-C2-C5-F6 48°", "delta_e_kcal_per_mol": 1.05}
{"conformer": "3", "shape": "C1-C2-N3-O4 -115°; C1-C2-C5-F6 178°", "delta_e_kcal_per_mol": 3.71}

C[C@H](N=O)C(N)=O:

{"conformer": "1", "shape": "C1-C2-N3-O4 97°; C1-C2-C5-N6 101°; C2-C5-N6-H12 -179°", "delta_e_kcal_per_mol": 0.00}
{"conformer": "2", "shape": "C1-C2-N3-O4 158°; C1-C2-C5-N6 -173°; C2-C5-N6-H12 -172°", "delta_e_kcal_per_mol": 1.21}
{"conformer": "3", "shape": "C1-C2-N3-O4 -75°; C1-C2-C5-N6 72°; C2-C5-N6-H12 176°; hydrogen bond N6-H···O4 2.08 Å", "delta_e_kcal_per_mol": 2.42}

C[C@H](N=O)C1CCC1:

{"conformer": "1", "shape": "C1-C2-N3-O4 127°; C1-C2-C5-C6 -173°", "delta_e_kcal_per_mol": 0.00}
{"conformer": "2", "shape": "C1-C2-N3-O4 126°; C1-C2-C5-C6 -75°", "delta_e_kcal_per_mol": 0.84}
{"conformer": "3", "shape": "C1-C2-N3-O4 -10°; C1-C2-C5-C6 54°", "delta_e_kcal_per_mol": 1.37}
{"conformer": "4", "shape": "C1-C2-N3-O4 -3°; C1-C2-C5-C6 -71°", "delta_e_kcal_per_mol": 1.61}
{"conformer": "5", "shape": "C1-C2-N3-O4 -12°; C1-C2-C5-C6 -53°", "delta_e_kcal_per_mol": 1.97}

C[C@H](N=O)[C@H]1CO1:

{"conformer": "1", "shape": "C1-C2-N3-O4 109°; C1-C2-C5-C6 -146°", "delta_e_kcal_per_mol": 0.00}
{"conformer": "2", "shape": "C1-C2-N3-O4 -120°; C1-C2-C5-C6 -146°", "delta_e_kcal_per_mol": 0.37}
{"conformer": "3", "shape": "C1-C2-N3-O4 102°; C1-C2-C5-C6 95°", "delta_e_kcal_per_mol": 0.63}
{"conformer": "4", "shape": "C1-C2-N3-O4 14°; C1-C2-C5-C6 112°", "delta_e_kcal_per_mol": 1.82}